Bonds broken and formed, computed (gas phase, 298.15 K, bond dissociation enthalpies in kcal/mol, ±0.4 kcal/mol)

C=CCCN=O + water, O -> O=NO + 1-butene, C=CCC; broken N-C in C=CCCN=O 40.2, O-H in water, O 118.6; formed N-O in O=NO 49.6, C-H in 1-butene, C=CCC 101.6; ΔH 158.8 - 151.2 = 7.6 kcal/mol